## Proton affinities, computed (gas phase, 298.15 K, ±0.02 eV)

### CC(=O)C1COOC1

ion formed	atom	proton affinity (eV)
CC(=[OH+])C1COOC1	O	8.620

### CC(C)C1COOC1

ion formed	atom	proton affinity (eV)
CC(C)C1CO[OH+]C1	O	8.053

### CCC1COOC1

ion formed	atom	proton affinity (eV)
CCC1CO[OH+]C1	O	8.009

### COC1COOC1

ion formed	atom	proton affinity (eV)
C[OH+]C1COOC1	O	8.139
COC1CO[OH+]C1	O	8.018

### COCC1COOC1

ion formed	atom	proton affinity (eV)
C[OH+]CC1COOC1	O	8.688

### CP(C)C1COOC1

ion formed	atom	proton affinity (eV)
C[PH+](C)C1COOC1	P	9.665
CP(C)C1CO[OH+]C1	O	8.219

### CSC1COOC1

ion formed	atom	proton affinity (eV)
C[SH+]C1COOC1	S	8.415
CSC1CO[OH+]C1	O	8.047

### C[Si](C)(C)C1COOC1

ion formed	atom	proton affinity (eV)
C[Si](C)(C)C1CO[OH+]C1	O	8.274